Vibrations, calculated (gas phase, harmonic)

N#CCNC(=O)O, C3H4N2O2

Frequencies (harmonic, cm-1): 33, 82, 241, 275, 339, 461, 477, 538, 603, 660, 789, 905, 920, 1065, 1155, 1208, 1302, 1360, 1401, 1470, 1576, 1822, 2297, 3089, 3144, 3653, 3815
Zero-point energy: 2.150 eV
Entropy at 298.15 K (vibrations below 60 cm^-1 counted as 60): 350.7 J/(mol K)
Rotational constants (GHz): 6.189, 1.475, 1.439

N#CN(C(=O)O)[N+](=O)[O-], C2HN3O4

Frequencies (harmonic, cm-1): 72, 94, 121, 157, 294, 408, 428, 468, 493, 575, 709, 726, 736, 769, 855, 1006, 1179, 1247, 1345, 1441, 1680, 1918, 2309, 3503
Zero-point energy: 1.397 eV
Entropy at 298.15 K (vibrations below 60 cm^-1 counted as 60): 373.3 J/(mol K)
Rotational constants (GHz): 2.153, 1.944, 1.022